Tautomers (calculated, gas phase, 298.15 K, from a machine-learned potential, ±0.5 kcal/mol):

| tautomer A | tautomer B | ΔH (A to B) (kcal/mol) | ΔG (A to B) (kcal/mol) | B at equilibrium (%) |
| --- | --- | --- | --- | --- |
| C=CCOC(=O)CS | C=CCOC(O)C=S | 27.0 | 27.5 | <1 |
| C=CCOC(=O)CS | C=CCOC(O)=CS | 21.3 | 21.9 | <1 |
| C=CCOC(=O)CS(C)(=O)=O | C=CCOC(O)=CS(C)(=O)=O | 15.8 | 15.7 | <1 |
| C=CCOC(=O)CSC | C=CCOC(O)=CSC | 22.0 | 21.8 | <1 |
| C=CCOC(=O)C[N+](=O)[O-] | C=CCOC(O)=C[N+](=O)[O-] | 10.1 | 11.4 | <1 |
| C=CCOC(=O)C[N+](=O)[O-] | C=CCOC(O)=C=[N+]([O-])O | 58.1 | 57.9 | <1 |
| C=CCOC(=O)C[N+](=O)[O-] | C=CCOC(=O)C=[N+]([O-])O | 5.3 | 6.3 | <1 |
| C=CCOC(=O)Cc1ccc(OC)cc1 | C=CCOC(O)=Cc1ccc(OC)cc1 | 22.3 | 22.1 | <1 |
| CC#CCC(=O)OC | CC#CC=C(O)OC | 17.5 | 18.1 | <1 |
| CC#CCC(=O)OCCO | CC#CC=C(O)OCCO | 18.4 | 18.5 | <1 |
| CC#CCOC(=O)COC | CC#CCOC(O)=COC | 24.5 | 24.3 | <1 |
| CC#CCOC(=O)C[SiH3] | CC#CCOC(O)=C[SiH3] | 22.1 | 22.0 | <1 |
| CC#CCOC(=O)Cc1ccc(OC)cc1 | CC#CCOC(O)=Cc1ccc(OC)cc1 | 22.4 | 22.5 | <1 |
| CC(=O)CC(=O)OCC#N | CC(O)=CC(=O)OCC#N | -2.9 | -1.5 | 93 |
| CC(=O)CC(=O)OCC#N | C=C(O)C=C(O)OCC#N | 29.8 | 30.4 | <1 |
| CC(=O)CC(=O)OCC#N | C=C(O)CC(=O)OCC#N | 10.5 | 11.5 | <1 |
| CC(=O)CC(=O)OCC(=O)O | C=C(O)CC(=O)OCC(=O)O | 12.1 | 12.3 | <1 |
| CC(=O)CC(=O)OCC(=O)O | CC(=O)C=C(O)OC=C(O)O | 32.7 | 32.6 | <1 |
| CC(=O)CC(=O)OCC(=O)O | CC(O)=CC(=O)OC=C(O)O | 23.8 | 23.5 | <1 |